Bond lengths and angles (calculated, gas phase, atoms numbered as in the SMILES, hydrogens last)

**C[P@@](c1nncs1)[C@@H](NN)S(=O)(=O)[C@@H]1CCC[C@H](C(=O)O)C1**

bond: length (Å)
C1-P2: 1.829
P2-C3: 1.823
C3:N4: 1.306
N4:N5: 1.368
N5:C6: 1.300
C6:S7: 1.716
P2-C8: 1.870
C8-N9: 1.444
N9-N10: 1.425
C8-S11: 1.810
S11=O12: 1.442
S11=O13: 1.440
S11-C14: 1.789
C14-C15: 1.530
C15-C16: 1.525
C16-C17: 1.523
C17-C18: 1.534
C18-C19: 1.507
C19=O20: 1.203
C19-O21: 1.350
C18-C22: 1.525
S7:C3: 1.724
C22-C14: 1.525

angle: value (degrees)
C1-P2-C3: 100.6
C1-P2-C8: 101.9
C3-P2-C8: 94.5
P2-C3-N4: 121.0
P2-C3-S7: 125.5
N4-C3-S7: 113.4
C3-N4-N5: 113.1
N4-N5-C6: 111.9
N5-C6-S7: 114.7
C6-S7-C3: 86.9
P2-C8-N9: 114.0
P2-C8-S11: 108.8
N9-C8-S11: 111.0
C8-N9-N10: 116.4

**C[P@@](c1nncs1)[C@@H](NN)S(=O)(=O)[C@H]1CCC[C@@H](C(=O)O)C1**

bond: length (Å)
C1-P2: 1.833
P2-C3: 1.833
C3:N4: 1.308
N4:N5: 1.366
N5:C6: 1.304
C6:S7: 1.708
P2-C8: 1.877
C8-N9: 1.439
N9-N10: 1.419
C8-S11: 1.844
S11=O12: 1.440
S11=O13: 1.441
S11-C14: 1.792
C14-C15: 1.523
C15-C16: 1.526
C16-C17: 1.524
C17-C18: 1.535
C18-C19: 1.506
C19=O20: 1.204
C19-O21: 1.348
C18-C22: 1.525
S7:C3: 1.719
C22-C14: 1.522

angle: value (degrees)
C1-P2-C3: 97.5
C1-P2-C8: 97.2
C3-P2-C8: 98.7
P2-C3-N4: 124.0
P2-C3-S7: 122.7
N4-C3-S7: 113.3
C3-N4-N5: 113.2
N4-N5-C6: 111.6
N5-C6-S7: 114.8
C6-S7-C3: 87.1
P2-C8-N9: 105.9
P2-C8-S11: 110.2
N9-C8-S11: 113.2
C8-N9-N10: 117.6

**C[P@@](c1nncs1)[C@H](NN)S(=O)(=O)[C@@H]1CCC[C@@H](C(=O)O)C1**

bond: length (Å)
C1-P2: 1.834
P2-C3: 1.831
C3:N4: 1.308
N4:N5: 1.366
N5:C6: 1.302
C6:S7: 1.710
P2-C8: 1.871
C8-N9: 1.426
N9-N10: 1.428
C8-S11: 1.850
S11=O12: 1.442
S11=O13: 1.441
S11-C14: 1.791
C14-C15: 1.525
C15-C16: 1.526
C16-C17: 1.524
C17-C18: 1.536
C18-C19: 1.510
C19=O20: 1.204
C19-O21: 1.350
C18-C22: 1.528
S7:C3: 1.720
C22-C14: 1.530

angle: value (degrees)
C1-P2-C3: 98.7
C1-P2-C8: 98.9
C3-P2-C8: 99.2
P2-C3-N4: 125.7
P2-C3-S7: 121.1
N4-C3-S7: 113.2
C3-N4-N5: 113.2
N4-N5-C6: 111.7
N5-C6-S7: 114.7
C6-S7-C3: 87.1
P2-C8-N9: 115.6
P2-C8-S11: 107.8
N9-C8-S11: 113.5
C8-N9-N10: 111.5

**C[P@@](c1nnn[nH]1)[C@@H](Cl)S(=O)(=O)c1cc2cccnc2cn1**

bond: length (Å)
C1-P2: 1.829
P2-C3: 1.822
C3:N4: 1.322
N4:N5: 1.359
N5:N6: 1.290
N6:N7: 1.340
P2-C8: 1.887
C8-Cl9: 1.767
C8-S10: 1.796
S10=O11: 1.439
S10=O12: 1.427
S10-C13: 1.770
C13:C14: 1.365
C14:C15: 1.415
C15:C16: 1.414
C16:C17: 1.368
C17:C18: 1.416
C18:N19: 1.313
N19:C20: 1.359
C20:C21: 1.422
C21:N22: 1.310
N7:C3: 1.342
N22:C13: 1.354
C20:C15: 1.410

angle: value (degrees)
C1-P2-C3: 96.8
C1-P2-C8: 99.4
C3-P2-C8: 97.6
P2-C3-N4: 124.7
P2-C3-N7: 127.4
N4-C3-N7: 107.7
C3-N4-N5: 106.0
N4-N5-N6: 110.9
N5-N6-N7: 106.3
N6-N7-C3: 109.1
P2-C8-Cl9: 111.5
P2-C8-S10: 108.8
Cl9-C8-S10: 108.6
C8-S10-O11: 105.2

**C[P@@](c1nnn[nH]1)[C@H](Cl)S(=O)(=O)c1cc2cccnc2cn1**

bond: length (Å)
C1-P2: 1.827
P2-C3: 1.816
C3:N4: 1.321
N4:N5: 1.360
N5:N6: 1.289
N6:N7: 1.340
P2-C8: 1.871
C8-Cl9: 1.771
C8-S10: 1.798
S10=O11: 1.440
S10=O12: 1.426
S10-C13: 1.770
C13:C14: 1.365
C14:C15: 1.415
C15:C16: 1.414
C16:C17: 1.367
C17:C18: 1.416
C18:N19: 1.314
N19:C20: 1.359
C20:C21: 1.422
C21:N22: 1.310
N7:C3: 1.341
N22:C13: 1.354
C20:C15: 1.410

angle: value (degrees)
C1-P2-C3: 97.9
C1-P2-C8: 98.2
C3-P2-C8: 99.6
P2-C3-N4: 124.5
P2-C3-N7: 127.3
N4-C3-N7: 107.9
C3-N4-N5: 105.9
N4-N5-N6: 110.9
N5-N6-N7: 106.3
N6-N7-C3: 109.0
P2-C8-Cl9: 116.3
P2-C8-S10: 109.7
Cl9-C8-S10: 110.2
C8-S10-O11: 109.1

**C[P@@](n1cc(CO)nc1C#CS(N)(=O)=O)[C@@](S)(Br)NO**

bond: length (Å)
C1-P2: 1.823
P2-N3: 1.757
N3:C4: 1.383
C4:C5: 1.367
C5-C6: 1.488
C6-O7: 1.419
C5:N8: 1.369
N8:C9: 1.317
C9-C10: 1.415
C10#C11: 1.209
C11-S12: 1.698
S12-N13: 1.619
S12=O14: 1.430
S12=O15: 1.418
P2-C16: 1.878
C16-S17: 1.809
C16-Br18: 2.011
C16-N19: 1.424
N19-O20: 1.415
C9:N3: 1.377

angle: value (degrees)
C1-P2-N3: 98.0
C1-P2-C16: 101.4
N3-P2-C16: 98.3
P2-N3-C4: 130.6
P2-N3-C9: 124.3
C4-N3-C9: 105.1
N3-C4-C5: 106.4
C4-C5-C6: 128.0
C4-C5-N8: 110.8
C6-C5-N8: 121.2
C5-C6-O7: 107.6
C5-N8-C9: 104.8
N8-C9-C10: 125.2
N8-C9-N3: 112.8